Calculated bond lengths and angles (gas phase, atoms numbered as in the SMILES, hydrogens last)

**CC[N@@]1C[C@@]1(Sc1cnc(C#N)cn1)[C@@H](F)CO**

| bond | length (Å) |
| --- | --- |
| C1-C2 | 1.515 |
| C2-N3 | 1.467 |
| N3-C4 | 1.454 |
| C4-C5 | 1.491 |
| C5-S6 | 1.805 |
| S6-C7 | 1.747 |
| C7:C8 | 1.411 |
| C8:N9 | 1.318 |
| N9:C10 | 1.344 |
| C10-C11 | 1.437 |
| C11#N12 | 1.157 |
| C10:C13 | 1.386 |
| C13:N14 | 1.337 |
| C5-C15 | 1.524 |
| C15-F16 | 1.388 |
| C15-C17 | 1.516 |
| C17-O18 | 1.403 |
| C5-N3 | 1.445 |
| N14:C7 | 1.329 |
| C1-H19 | 1.089 |
| C1-H20 | 1.089 |
| C1-H21 | 1.090 |
| C2-H22 | 1.088 |
| C2-H23 | 1.090 |
| C4-H24 | 1.081 |
| C4-H25 | 1.084 |
| C8-H26 | 1.082 |
| C13-H27 | 1.081 |
| C15-H28 | 1.094 |
| C17-H29 | 1.089 |
| C17-H30 | 1.095 |
| O18-H31 | 0.969 |

| angle | value (degrees) |
| --- | --- |
| C1-C2-N3 | 108.2 |
| C2-N3-C4 | 117.6 |
| C2-N3-C5 | 122.4 |
| C4-N3-C5 | 61.9 |
| N3-C4-C5 | 58.7 |
| C4-C5-S6 | 115.0 |
| C4-C5-C15 | 119.6 |
| C4-C5-N3 | 59.3 |
| S6-C5-C15 | 111.8 |
| S6-C5-N3 | 113.6 |
| C15-C5-N3 | 127.8 |
| C5-S6-C7 | 103.2 |
| S6-C7-C8 | 116.6 |
| S6-C7-N14 | 122.3 |

**CC[N@@]1C[C@]1(Sc1cnc(C#N)cn1)[C@@H](F)CO**

| bond | length (Å) |
| --- | --- |
| C1-C2 | 1.515 |
| C2-N3 | 1.460 |
| N3-C4 | 1.450 |
| C4-C5 | 1.486 |
| C5-S6 | 1.789 |
| S6-C7 | 1.758 |
| C7:C8 | 1.409 |
| C8:N9 | 1.319 |
| N9:C10 | 1.344 |
| C10-C11 | 1.438 |
| C11#N12 | 1.157 |
| C10:C13 | 1.388 |
| C13:N14 | 1.335 |
| C5-C15 | 1.509 |
| C15-F16 | 1.395 |
| C15-C17 | 1.511 |
| C17-O18 | 1.411 |
| C5-N3 | 1.463 |
| N14:C7 | 1.325 |
| C1-H19 | 1.089 |
| C1-H20 | 1.088 |
| C1-H21 | 1.091 |
| C2-H22 | 1.095 |
| C2-H23 | 1.090 |
| C4-H24 | 1.081 |
| C4-H25 | 1.083 |
| C8-H26 | 1.083 |
| C13-H27 | 1.081 |
| C15-H28 | 1.090 |
| C17-H29 | 1.094 |
| C17-H30 | 1.088 |
| O18-H31 | 0.960 |

| angle | value (degrees) |
| --- | --- |
| C1-C2-N3 | 110.4 |
| C2-N3-C4 | 117.4 |
| C2-N3-C5 | 119.5 |
| C4-N3-C5 | 61.4 |
| N3-C4-C5 | 59.8 |
| C4-C5-S6 | 118.1 |
| C4-C5-C15 | 120.5 |
| C4-C5-N3 | 58.9 |
| S6-C5-C15 | 115.4 |
| S6-C5-N3 | 120.1 |
| C15-C5-N3 | 111.8 |
| C5-S6-C7 | 102.3 |
| S6-C7-C8 | 116.4 |
| S6-C7-N14 | 121.8 |

**CCN1C[C@@]2(S)CCCN[C@@H]2S[C@@H]2CNC[C@@H]21**

| bond | length (Å) |
| --- | --- |
| C1-C2 | 1.526 |
| C2-N3 | 1.463 |
| N3-C4 | 1.457 |
| C4-C5 | 1.534 |
| C5-S6 | 1.822 |
| C5-C7 | 1.535 |
| C7-C8 | 1.524 |
| C8-C9 | 1.525 |
| C9-N10 | 1.462 |
| N10-C11 | 1.450 |
| C11-S12 | 1.813 |
| S12-C13 | 1.804 |
| C13-C14 | 1.554 |
| C14-N15 | 1.464 |
| N15-C16 | 1.459 |
| C16-C17 | 1.532 |
| C17-N3 | 1.447 |
| C11-C5 | 1.543 |
| C17-C13 | 1.551 |
| C1-H18 | 1.089 |
| C1-H19 | 1.090 |
| C1-H20 | 1.090 |
| C2-H21 | 1.090 |
| C2-H22 | 1.090 |
| C4-H23 | 1.092 |
| C4-H24 | 1.100 |
| S6-H25 | 1.342 |
| C7-H26 | 1.096 |
| C7-H27 | 1.092 |
| C8-H28 | 1.092 |
| C8-H29 | 1.091 |
| C9-H30 | 1.094 |
| C9-H31 | 1.089 |
| N10-H32 | 1.016 |
| C11-H33 | 1.098 |
| C13-H34 | 1.090 |
| C14-H35 | 1.092 |
| C14-H36 | 1.087 |
| N15-H37 | 1.013 |
| C16-H38 | 1.093 |
| C16-H39 | 1.088 |
| C17-H40 | 1.105 |

| angle | value (degrees) |
| --- | --- |
| C1-C2-N3 | 115.7 |
| C2-N3-C4 | 112.6 |
| C2-N3-C17 | 113.6 |
| C4-N3-C17 | 113.5 |
| N3-C4-C5 | 114.6 |
| C4-C5-S6 | 109.5 |
| C4-C5-C7 | 108.3 |
| C4-C5-C11 | 112.6 |
| S6-C5-C7 | 107.7 |
| S6-C5-C11 | 111.5 |
| C7-C5-C11 | 107.2 |
| C5-C7-C8 | 112.6 |
| C7-C8-C9 | 110.3 |
| C8-C9-N10 | 113.6 |

**CCN1C[C@@]2(S)CCCN[C@@H]2S[C@@H]2CNC[C@H]21**

| bond | length (Å) |
| --- | --- |
| C1-C2 | 1.527 |
| C2-N3 | 1.467 |
| N3-C4 | 1.468 |
| C4-C5 | 1.537 |
| C5-S6 | 1.829 |
| C5-C7 | 1.534 |
| C7-C8 | 1.526 |
| C8-C9 | 1.522 |
| C9-N10 | 1.466 |
| N10-C11 | 1.454 |
| C11-S12 | 1.812 |
| S12-C13 | 1.802 |
| C13-C14 | 1.520 |
| C14-N15 | 1.478 |
| N15-C16 | 1.473 |
| C16-C17 | 1.526 |
| C17-N3 | 1.459 |
| C11-C5 | 1.531 |
| C17-C13 | 1.531 |
| C1-H18 | 1.090 |
| C1-H19 | 1.089 |
| C1-H20 | 1.089 |
| C2-H21 | 1.091 |
| C2-H22 | 1.090 |
| C4-H23 | 1.092 |
| C4-H24 | 1.096 |
| S6-H25 | 1.339 |
| C7-H26 | 1.096 |
| C7-H27 | 1.091 |
| C8-H28 | 1.091 |
| C8-H29 | 1.091 |
| C9-H30 | 1.089 |
| C9-H31 | 1.101 |
| N10-H32 | 1.012 |
| C11-H33 | 1.099 |
| C13-H34 | 1.094 |
| C14-H35 | 1.092 |
| C14-H36 | 1.089 |
| N15-H37 | 1.008 |
| C16-H38 | 1.096 |
| C16-H39 | 1.089 |
| C17-H40 | 1.102 |

| angle | value (degrees) |
| --- | --- |
| C1-C2-N3 | 115.9 |
| C2-N3-C4 | 111.1 |
| C2-N3-C17 | 113.2 |
| C4-N3-C17 | 110.6 |
| N3-C4-C5 | 115.2 |
| C4-C5-S6 | 104.6 |
| C4-C5-C7 | 111.3 |
| C4-C5-C11 | 112.1 |
| S6-C5-C7 | 111.3 |
| S6-C5-C11 | 111.5 |
| C7-C5-C11 | 106.2 |
| C5-C7-C8 | 111.9 |
| C7-C8-C9 | 111.3 |
| C8-C9-N10 | 109.9 |

**CCN1C[C@@]2(S)CCCN[C@@H]2S[C@H]2CNC[C@H]21**

| bond | length (Å) |
| --- | --- |
| C1-C2 | 1.525 |
| C2-N3 | 1.465 |
| N3-C4 | 1.466 |
| C4-C5 | 1.533 |
| C5-S6 | 1.827 |
| C5-C7 | 1.532 |
| C7-C8 | 1.526 |
| C8-C9 | 1.523 |
| C9-N10 | 1.466 |
| N10-C11 | 1.453 |
| C11-S12 | 1.805 |
| S12-C13 | 1.809 |
| C13-C14 | 1.550 |
| C14-N15 | 1.472 |
| N15-C16 | 1.464 |
| C16-C17 | 1.533 |
| C17-N3 | 1.467 |
| C11-C5 | 1.530 |
| C17-C13 | 1.548 |
| C1-H18 | 1.090 |
| C1-H19 | 1.089 |
| C1-H20 | 1.090 |
| C2-H21 | 1.090 |
| C2-H22 | 1.091 |
| C4-H23 | 1.093 |
| C4-H24 | 1.093 |
| S6-H25 | 1.340 |
| C7-H26 | 1.091 |
| C7-H27 | 1.096 |
| C8-H28 | 1.091 |
| C8-H29 | 1.090 |
| C9-H30 | 1.101 |
| C9-H31 | 1.089 |
| N10-H32 | 1.012 |
| C11-H33 | 1.098 |
| C13-H34 | 1.092 |
| C14-H35 | 1.090 |
| C14-H36 | 1.088 |
| N15-H37 | 1.012 |
| C16-H38 | 1.092 |
| C16-H39 | 1.086 |
| C17-H40 | 1.098 |

| angle | value (degrees) |
| --- | --- |
| C1-C2-N3 | 115.6 |
| C2-N3-C4 | 111.5 |
| C2-N3-C17 | 114.7 |
| C4-N3-C17 | 111.6 |
| N3-C4-C5 | 113.1 |
| C4-C5-S6 | 105.5 |
| C4-C5-C7 | 112.2 |
| C4-C5-C11 | 109.5 |
| S6-C5-C7 | 111.4 |
| S6-C5-C11 | 111.9 |
| C7-C5-C11 | 106.4 |
| C5-C7-C8 | 111.5 |
| C7-C8-C9 | 111.3 |
| C8-C9-N10 | 110.0 |

**CCN1C[C@@]2(S)CCCN[C@H]2S[C@@H]2CNC[C@@H]21**

| bond | length (Å) |
| --- | --- |
| C1-C2 | 1.526 |
| C2-N3 | 1.462 |
| N3-C4 | 1.460 |
| C4-C5 | 1.537 |
| C5-S6 | 1.818 |
| C5-C7 | 1.538 |
| C7-C8 | 1.524 |
| C8-C9 | 1.516 |
| C9-N10 | 1.460 |
| N10-C11 | 1.458 |
| C11-S12 | 1.811 |
| S12-C13 | 1.810 |
| C13-C14 | 1.554 |
| C14-N15 | 1.466 |
| N15-C16 | 1.460 |
| C16-C17 | 1.530 |
| C17-N3 | 1.445 |
| C11-C5 | 1.541 |
| C17-C13 | 1.547 |
| C1-H18 | 1.090 |
| C1-H19 | 1.090 |
| C1-H20 | 1.090 |
| C2-H21 | 1.090 |
| C2-H22 | 1.091 |
| C4-H23 | 1.095 |
| C4-H24 | 1.092 |
| S6-H25 | 1.340 |
| C7-H26 | 1.094 |
| C7-H27 | 1.091 |
| C8-H28 | 1.091 |
| C8-H29 | 1.091 |
| C9-H30 | 1.101 |
| C9-H31 | 1.089 |
| N10-H32 | 1.012 |
| C11-H33 | 1.100 |
| C13-H34 | 1.087 |
| C14-H35 | 1.092 |
| C14-H36 | 1.088 |
| N15-H37 | 1.013 |
| C16-H38 | 1.088 |
| C16-H39 | 1.093 |
| C17-H40 | 1.105 |

| angle | value (degrees) |
| --- | --- |
| C1-C2-N3 | 115.7 |
| C2-N3-C4 | 112.8 |
| C2-N3-C17 | 113.7 |
| C4-N3-C17 | 113.6 |
| N3-C4-C5 | 113.6 |
| C4-C5-S6 | 110.0 |
| C4-C5-C7 | 110.4 |
| C4-C5-C11 | 112.5 |
| S6-C5-C7 | 105.0 |
| S6-C5-C11 | 110.2 |
| C7-C5-C11 | 108.4 |
| C5-C7-C8 | 112.9 |
| C7-C8-C9 | 109.5 |
| C8-C9-N10 | 108.7 |